Bond strengths of CC(=O)Oc1cc(C(F)(F)F)c(C(F)(F)F)o1 (computed, gas phase, 298.15 K, ±0.03 eV)

bond  radicals formed                                               bond dissociation enthalpy (eV)
C-H   CC(=O)Oc1[c]c(C(F)(F)F)c(C(F)(F)F)o1 + [H] (hydrogen atom)    5.326
C-F   CC(=O)Oc1cc([C](F)F)c(C(F)(F)F)o1 + [F] (fluorine atom)       5.197
C-F   CC(=O)Oc1cc(C(F)(F)F)c([C](F)F)o1 + [F] (fluorine atom)       5.036
C-C   CC(=O)Oc1c[c]c(C(F)(F)F)o1 + F[C](F)F                         4.931
C-C   CC(=O)Oc1cc(C(F)(F)F)[c]o1 + F[C](F)F                         4.922
C-O   CC([O])=O + FC(F)(F)c1c[c]oc1C(F)(F)F                         4.661
C-H   [CH2]C(=O)Oc1cc(C(F)(F)F)c(C(F)(F)F)o1 + [H] (hydrogen atom)  4.262
C-C   [CH3] (methyl radical) + O=[C]Oc1cc(C(F)(F)F)c(C(F)(F)F)o1    4.227
C-O   C[C]=O (acetyl radical) + [O]c1cc(C(F)(F)F)c(C(F)(F)F)o1      2.592